**Computed geometry and vibrations (gas phase, Å, at the energy minimum)**

CS(=O)(=O)[C@@H]1CCN(S(C)(=O)=O)C(=O)C1, C7H13NO5S2:

28
CS(=O)(=O)[C@@H]1CCN(S(C)(=O)=O)C(=O)C1 C7H13NO5S2
S 1.776 0.913 2.239
O 0.771 -1.706 1.641
H 0.486 1.797 -0.312
C -0.183 1.603 0.527
S -0.593 -0.213 -2.043
C -1.203 -1.155 0.456
H -2.283 1.281 0.852
H -1.980 -1.215 1.221
H 3.996 0.482 1.799
N 0.384 0.523 1.358
H -0.952 -2.546 -2.224
H -2.153 -1.587 -3.159
C -1.636 -0.137 -0.585
C -1.572 1.258 0.024
H 2.948 -0.903 1.347
C 3.073 0.174 1.312
H 3.027 0.552 0.294
H -1.872 2.010 -0.704
H -1.071 -2.157 0.054
O -0.926 0.904 -2.878
O 1.690 0.306 3.519
H -2.644 -0.346 -0.945
H -0.478 -1.758 -3.749
C -1.112 -1.686 -2.868
C 0.086 -0.821 1.182
O 1.883 2.331 2.115
O 0.764 -0.405 -1.609
H -0.226 2.500 1.135

Frequencies (harmonic, cm-1): 32, 46, 56, 105, 151, 187, 192, 206, 210, 227, 232, 300, 304, 321, 331, 337, 367, 395, 448, 487, 505, 519, 529, 569, 590, 655, 668, 744, 784, 791, 851, 913, 937, 971, 976, 986, 993, 1000, 1039, 1068, 1118, 1162, 1182, 1191, 1209, 1220, 1260, 1318, 1327, 1342, 1352, 1355, 1364, 1368, 1393, 1417, 1442, 1455, 1459, 1462, 1470, 1473, 1488, 1528, 1760, 3054, 3055, 3063, 3066, 3069, 3075, 3123, 3127, 3153, 3167, 3168, 3179, 3195
Zero-point energy: 136.7 kcal/mol
Entropy at 298.15 K (vibrations below 60 cm^-1 counted as 60): 513.3 J/(mol K)
Rotational constants (GHz): 1.040, 0.334, 0.320

CC(C)[C@@H](O)[C@@H](O)CCC#N, C8H15NO2:

26
CC(C)[C@@H](O)[C@@H](O)CCC#N C8H15NO2
C -0.207 2.469 -1.637
C -0.635 -0.695 0.601
C 1.023 1.830 0.446
H -1.650 1.122 0.211
H 1.288 -1.172 -0.262
H -0.059 -2.110 -0.901
H -2.336 -1.432 0.113
C 1.401 -2.297 2.159
H 1.477 1.030 1.031
H -2.090 0.565 -1.919
N 1.972 -1.842 3.055
C 0.364 -1.682 0.008
H -0.895 3.114 -1.087
H 0.643 3.076 -1.944
O -1.620 -0.121 -1.444
H -0.247 -3.270 1.335
H -0.243 -0.301 1.539
H -0.703 2.126 -2.544
H 0.362 2.395 1.107
C 0.252 1.307 -0.762
O -1.843 -1.359 0.937
H 1.820 2.499 0.125
C 0.678 -2.809 0.994
H 1.290 -3.578 0.524
C -0.949 0.472 -0.327
H 0.905 0.667 -1.360

Frequencies (harmonic, cm-1): 34, 58, 92, 104, 162, 197, 208, 234, 251, 264, 296, 317, 340, 367, 388, 441, 477, 491, 499, 581, 693, 783, 843, 871, 923, 933, 967, 977, 991, 1037, 1080, 1093, 1119, 1159, 1180, 1197, 1207, 1216, 1253, 1311, 1316, 1349, 1357, 1366, 1400, 1401, 1418, 1425, 1427, 1453, 1480, 1489, 1496, 1507, 1514, 1526, 2294, 3000, 3026, 3032, 3046, 3060, 3076, 3083, 3101, 3107, 3113, 3115, 3121, 3127, 3786, 3865
Zero-point energy: 142.3 kcal/mol
Entropy at 298.15 K (vibrations below 60 cm^-1 counted as 60): 465.7 J/(mol K)
Rotational constants (GHz): 1.604, 0.677, 0.543

C[C@@H](Cc1ccccc1)OC(=O)CC(F)(F)F, C12H13F3O2:

30
C[C@@H](Cc1ccccc1)OC(=O)CC(F)(F)F C12H13F3O2
C 2.785 2.063 1.675
H -0.891 1.057 -0.824
H 1.709 -0.029 -1.974
C 3.137 3.107 0.824
C -1.325 -2.211 0.407
H 1.409 0.458 2.048
C 2.383 3.345 -0.319
F -3.881 -1.717 1.652
H 0.921 -1.206 0.097
C 1.687 1.265 1.381
H 2.647 4.157 -0.983
H 0.118 -0.285 -2.706
O -0.780 -2.105 1.475
C -3.821 -2.195 0.408
C 0.230 -0.755 -0.615
O -0.919 -1.634 -0.727
C 0.839 -0.683 -1.993
H -2.618 -3.400 -0.837
C 0.925 1.494 0.234
C 1.285 2.542 -0.612
C -0.238 0.595 -0.083
H 3.989 3.731 1.052
H 0.700 2.733 -1.501
H -0.822 0.424 0.822
F -3.886 -1.152 -0.425
F -4.917 -2.935 0.209
H -2.599 -3.845 0.891
H 1.153 -1.670 -2.326
C -2.580 -3.024 0.181
H 3.362 1.876 2.569

Frequencies (harmonic, cm-1): 10, 25, 28, 46, 58, 91, 99, 158, 198, 239, 243, 255, 334, 354, 360, 384, 412, 436, 460, 512, 536, 541, 588, 609, 629, 686, 714, 759, 794, 838, 857, 863, 876, 897, 921, 937, 966, 991, 998, 1007, 1019, 1050, 1075, 1093, 1112, 1123, 1173, 1177, 1189, 1200, 1233, 1252, 1264, 1303, 1327, 1336, 1342, 1361, 1378, 1392, 1403, 1427, 1472, 1488, 1490, 1499, 1508, 1534, 1633, 1655, 1796, 3048, 3051, 3088, 3106, 3107, 3132, 3138, 3169, 3172, 3174, 3187, 3196, 3208
Zero-point energy: 146.9 kcal/mol
Entropy at 298.15 K (vibrations below 60 cm^-1 counted as 60): 539.0 J/(mol K)
Rotational constants (GHz): 1.112, 0.191, 0.187

CC(=O)N[C@@]12CCCC[C@@H]3CS[C@H](O)CO[C@@]31OCCC2, C15H25NO4S:

46
CC(=O)N[C@@]12CCCC[C@@H]3CS[C@H](O)CO[C@@]31OCCC2 C15H25NO4S
C 2.302 1.050 -1.367
H 3.263 0.750 -1.778
H 1.214 0.503 -3.123
S 1.345 -0.605 3.554
H -2.574 -1.212 2.467
H -0.611 -2.395 2.240
C -1.850 -0.701 1.829
C 0.667 0.101 0.144
O 1.882 -0.059 -0.571
H -0.160 1.746 3.209
C -0.813 -1.732 1.397
H 2.132 2.513 1.665
C 1.279 1.348 -2.435
C -1.541 -2.186 -3.413
H 1.588 2.219 -3.014
H -2.951 -0.868 -0.006
C -0.496 0.444 -0.842
H -1.144 -1.945 -4.398
H -1.389 0.070 2.448
H 2.621 -1.152 1.576
C 1.667 1.165 3.222
C 1.637 -1.409 1.959
H -1.477 1.751 0.508
H 0.049 -1.425 -1.657
H -1.278 -2.351 0.627
C 0.558 -1.259 0.879
C 1.908 1.449 1.756
O 0.622 1.954 3.730
O 0.725 1.224 1.002
H -3.474 0.445 1.022
H 0.867 -1.985 0.122
H -0.850 1.740 -2.499
H 1.679 -2.464 2.235
H -2.540 -2.592 -3.547
N -0.713 -0.769 -1.633
C -0.058 1.600 -1.764
C -1.648 -0.908 -2.612
H 2.748 0.880 1.366
H 2.552 1.452 3.788
H -2.412 1.342 -0.921
H 2.453 1.929 -0.734
H -0.903 -2.933 -2.946
C -1.775 0.928 -0.142
H 0.000 2.507 -1.159
O -2.515 -0.082 -2.841
C -2.587 -0.077 0.655

Frequencies (harmonic, cm-1): 37, 57, 64, 67, 71, 112, 119, 149, 169, 185, 202, 232, 242, 266, 281, 292, 316, 318, 345, 359, 362, 383, 387, 406, 423, 445, 462, 471, 491, 511, 543, 554, 589, 629, 640, 658, 668, 702, 750, 769, 790, 805, 835, 882, 892, 903, 914, 923, 940, 953, 976, 994, 1006, 1011, 1019, 1037, 1049, 1057, 1065, 1083, 1091, 1114, 1121, 1126, 1144, 1152, 1168, 1173, 1211, 1219, 1241, 1246, 1251, 1260, 1273, 1280, 1294, 1303, 1312, 1318, 1325, 1348, 1354, 1375, 1378, 1385, 1391, 1401, 1403, 1407, 1413, 1415, 1421, 1434, 1466, 1476, 1478, 1486, 1487, 1491, 1496, 1496, 1500, 1512, 1514, 1546, 1747, 3021, 3028, 3030, 3032, 3041, 3043, 3052, 3053, 3053, 3062, 3063, 3070, 3076, 3088, 3091, 3091, 3111, 3113, 3118, 3120, 3129, 3131, 3154, 3628, 3795
Zero-point energy: 250.9 kcal/mol
Entropy at 298.15 K (vibrations below 60 cm^-1 counted as 60): 601.5 J/(mol K)
Rotational constants (GHz): 0.502, 0.236, 0.209